Bonds broken and formed (calculated, isolated molecules, 298.15 K, bond dissociation enthalpies in kJ/mol, machine-learned potential, ±2 kJ/mol):

CC(C)C=[O+][O-] + CCl (chloromethane) → CCC(C)C=[O+][O-] + Cl (hydrogen chloride)
Broken: C-H in CC(C)C=[O+][O-] 426.7, C-Cl in CCl (chloromethane) 349.7
Formed: C-C in CCC(C)C=[O+][O-] 365.7, H-Cl in Cl (hydrogen chloride) 431.1
ΔH = 776.4 - 796.8 = -20.4 kJ/mol

N#CCCCl + N (ammonia) → NCl + CCC#N
Broken: Cl-C in N#CCCCl 351.6, N-H in N (ammonia) 448.6
Formed: Cl-N in NCl 256.4, C-H in CCC#N 430.4
ΔH = 800.2 - 686.8 = 113.4 kJ/mol

N#CN1CCOC(F)C1 + S (hydrogen sulfide) → FC1CN(S)CCO1 + C#N (hydrogen cyanide)
Broken: N-C in N#CN1CCOC(F)C1 452.9, S-H in S (hydrogen sulfide) 380.5
Formed: N-S in FC1CN(S)CCO1 261.2, C-H in C#N (hydrogen cyanide) 528.3
ΔH = 833.4 - 789.5 = 43.9 kJ/mol

CC(=O)NCOCC=O + N (ammonia) → NCOCC=O + CC(N)=O (acetamide)
Broken: C-N in CC(=O)NCOCC=O 409.6, N-H in N (ammonia) 448.6
Formed: C-N in NCOCC=O 369.8, N-H in CC(N)=O (acetamide) 466.9
ΔH = 858.2 - 836.7 = 21.5 kJ/mol

NNc1nnnn1CO + F (hydrogen fluoride) → OCF + NNc1nnn[nH]1
Broken: C-N in NNc1nnnn1CO 336.9, F-H in F (hydrogen fluoride) 570.3
Formed: C-F in OCF 487.8, N-H in NNc1nnn[nH]1 390.4
ΔH = 907.2 - 878.2 = 29.0 kJ/mol